**Proton affinities of N#CC(=O)C(=O)OC(F)(F)F, computed (isolated molecules, 298.15 K, ±0.5 kcal/mol)**

ion formed                  atom  proton affinity (kcal/mol)
[NH+]#CC(=O)C(=O)OC(F)(F)F  N     169.3
N#CC(=O)C(=[OH+])OC(F)(F)F  O     162.7
N#CC(=[OH+])C(=O)OC(F)(F)F  O     156.2
N#CC(=O)C(=O)[OH+]C(F)(F)F  O     143.1